## Bond dissociation enthalpy by substituent, calculated (gas phase, 298.15 K, machine-learned potential, ±0.5 kcal/mol)

substituent	molecule	product	bond dissociation enthalpy (kcal/mol)
4-aminophenyl	Nc1ccc(CCOO)cc1	Nc1ccc(CCO[O])cc1 + [H]	85.0
mercapto	OOCCS	[O]OCCS + [H]	86.1
4-methylphenyl	Cc1ccc(CCOO)cc1	Cc1ccc(CCO[O])cc1 + [H]	85.0
2-oxopropyl	CC(=O)CCCOO	CC(=O)CCCO[O] + [H]	88.2
cyclopropyl	OOCCC1CC1	[O]OCCC1CC1 + [H]	84.8
oxiranyl	OOCCC1CO1	[O]OCCC1CO1 + [H]	87.3
4-(trifluoromethyl)phenyl	OOCCc1ccc(C(F)(F)F)cc1	[O]OCCc1ccc(C(F)(F)F)cc1 + [H]	86.0
methylsulfinyl	CS(=O)CCOO	CS(=O)CCO[O] + [H]	89.3
phenyl	OOCCc1ccccc1	[O]OCCc1ccccc1 + [H]	85.2
H	CCOO	CCO[O] + [H]	84.9
methyl	CCCOO	CCCO[O] + [H]	85.0
4-methoxyphenyl	COc1ccc(CCOO)cc1	COc1ccc(CCO[O])cc1 + [H]	85.1
2-thienyl	OOCCc1cccs1	[O]OCCc1cccs1 + [H]	85.6
tert-butyl	CC(C)(C)CCOO	CC(C)(C)CCO[O] + [H]	84.8
4-nitrophenyl	O=[N+]([O-])c1ccc(CCOO)cc1	[O]OCCc1ccc([N+](=O)[O-])cc1 + [H]	86.3
acetyl	CC(=O)CCOO	CC(=O)CCO[O] + [H]	86.4
4-chlorophenyl	OOCCc1ccc(Cl)cc1	[O]OCCc1ccc(Cl)cc1 + [H]	85.7
nitro	O=[N+]([O-])CCOO	[O]OCC[N+](=O)[O-] + [H]	88.1
phenoxy	OOCCOc1ccccc1	[O]OCCOc1ccccc1 + [H]	86.1
carboxymethyl	O=C(O)CCCOO	[O]OCCCC(=O)O + [H]	85.4

substituent	molecule	product	bond dissociation enthalpy (kcal/mol)
nitro	C#CC(NC(=O)c1ccccc1)[N+](=O)[O-]	C#C[CH][N+](=O)[O-] + [NH]C(=O)c1ccccc1	83.0
acetoxy	C#CC(NC(=O)c1ccccc1)OC(C)=O	C#C[CH]OC(C)=O + [NH]C(=O)c1ccccc1	84.0
carboxy	C#CC(NC(=O)c1ccccc1)C(=O)O	C#C[CH]C(=O)O + [NH]C(=O)c1ccccc1	77.4
fluoro	C#CC(F)NC(=O)c1ccccc1	C#C[CH]F + [NH]C(=O)c1ccccc1	87.0
ethynyl	C#CC(C#C)NC(=O)c1ccccc1	C#C[CH]C#C + [NH]C(=O)c1ccccc1	70.7
hydroxy	C#CC(O)NC(=O)c1ccccc1	C#C[CH]O + [NH]C(=O)c1ccccc1	83.0
methoxy	C#CC(NC(=O)c1ccccc1)OC	C#C[CH]OC + [NH]C(=O)c1ccccc1	81.2
hydroxymethyl	C#CC(CO)NC(=O)c1ccccc1	C#C[CH]CO + [NH]C(=O)c1ccccc1	84.3
H	C#CCNC(=O)c1ccccc1	C#C[CH2] + [NH]C(=O)c1ccccc1	81.1
tert-butyl	C#CC(NC(=O)c1ccccc1)C(C)(C)C	C#C[CH]C(C)(C)C + [NH]C(=O)c1ccccc1	83.2
dimethylamino	C#CC(NC(=O)c1ccccc1)N(C)C	C#C[CH]N(C)C + [NH]C(=O)c1ccccc1	76.7
methoxycarbonyl	C#CC(NC(=O)c1ccccc1)C(=O)OC	C#C[CH]C(=O)OC + [NH]C(=O)c1ccccc1	77.9
methyl	C#CC(C)NC(=O)c1ccccc1	C#C[CH]C + [NH]C(=O)c1ccccc1	81.9
ethyl	C#CC(CC)NC(=O)c1ccccc1	C#C[CH]CC + [NH]C(=O)c1ccccc1	82.8
cyano	C#CC(C#N)NC(=O)c1ccccc1	C#C[CH]C#N + [NH]C(=O)c1ccccc1	72.8
isopropyl	C#CC(NC(=O)c1ccccc1)C(C)C	C#C[CH]C(C)C + [NH]C(=O)c1ccccc1	83.1
acetyl	C#CC(NC(=O)c1ccccc1)C(C)=O	C#C[CH]C(C)=O + [NH]C(=O)c1ccccc1	77.0
trifluoromethyl	C#CC(NC(=O)c1ccccc1)C(F)(F)F	C#C[CH]C(F)(F)F + [NH]C(=O)c1ccccc1	82.4
mercapto	C#CC(S)NC(=O)c1ccccc1	C#C[CH]S + [NH]C(=O)c1ccccc1	77.7
formyl	C#CC(C=O)NC(=O)c1ccccc1	C#C[CH]C=O + [NH]C(=O)c1ccccc1	75.5

substituent	molecule	product	bond dissociation enthalpy (kcal/mol)
ethyl	CCc1cccc(OCBr)c1	CCc1c[c]cc(OCBr)c1 + [H]	112.8
carboxy	O=C(O)c1cccc(OCBr)c1	O=C(O)c1c[c]cc(OCBr)c1 + [H]	113.3
methyl	Cc1cccc(OCBr)c1	Cc1c[c]cc(OCBr)c1 + [H]	112.6
trifluoromethyl	FC(F)(F)c1cccc(OCBr)c1	FC(F)(F)c1c[c]cc(OCBr)c1 + [H]	113.5
ethynyl	C#Cc1cccc(OCBr)c1	C#Cc1c[c]cc(OCBr)c1 + [H]	113.2
acetoxy	CC(=O)Oc1cccc(OCBr)c1	CC(=O)Oc1c[c]cc(OCBr)c1 + [H]	113.3
hydroxymethyl	OCc1cccc(OCBr)c1	OCc1c[c]cc(OCBr)c1 + [H]	112.9
acetyl	CC(=O)c1cccc(OCBr)c1	CC(=O)c1c[c]cc(OCBr)c1 + [H]	113.1
methylsulfonyl	CS(=O)(=O)c1cccc(OCBr)c1	CS(=O)(=O)c1c[c]cc(OCBr)c1 + [H]	113.4
cyano	N#Cc1cccc(OCBr)c1	N#Cc1c[c]cc(OCBr)c1 + [H]	113.6
isopropyl	CC(C)c1cccc(OCBr)c1	CC(C)c1c[c]cc(OCBr)c1 + [H]	112.7
methoxy	COc1cccc(OCBr)c1	COc1c[c]cc(OCBr)c1 + [H]	112.8
benzyl	BrCOc1cccc(Cc2ccccc2)c1	BrCOc1c[c]cc(Cc2ccccc2)c1 + [H]	112.6
hydroxy	Oc1cccc(OCBr)c1	Oc1c[c]cc(OCBr)c1 + [H]	112.9
cyclopropyl	BrCOc1cccc(C2CC2)c1	BrCOc1c[c]cc(C2CC2)c1 + [H]	112.5
nitro	O=[N+]([O-])c1cccc(OCBr)c1	O=[N+]([O-])c1c[c]cc(OCBr)c1 + [H]	113.8
dimethylamino	CN(C)c1cccc(OCBr)c1	CN(C)c1c[c]cc(OCBr)c1 + [H]	112.5
amino	Nc1cccc(OCBr)c1	Nc1c[c]cc(OCBr)c1 + [H]	112.7
aminomethyl	NCc1cccc(OCBr)c1	NCc1c[c]cc(OCBr)c1 + [H]	112.8
formyl	O=Cc1cccc(OCBr)c1	O=Cc1c[c]cc(OCBr)c1 + [H]	113.3